Calculated bonds broken and formed (isolated molecules, 298.15 K, bond dissociation enthalpies in kJ/mol, from a machine-learned potential, ±2 kJ/mol):

CC(C#N)NC(=O)c1ccccc1 + ammonia, N -> N#CN + CCNC(=O)c1ccccc1; broken C-C in CC(C#N)NC(=O)c1ccccc1 461.7, N-H in ammonia, N 448.6; formed C-N in N#CN 489.3, C-H in CCNC(=O)c1ccccc1 386.9; ΔH 910.3 - 876.2 = 34.1 kJ/mol

CC(CCl)c1ccccc1 + hydrogen chloride, Cl -> CC(Cl)c1ccccc1 + chloromethane, CCl; broken C-C in CC(CCl)c1ccccc1 317.1, Cl-H in hydrogen chloride, Cl 431.1; formed C-Cl in CC(Cl)c1ccccc1 302.9, C-H in chloromethane, CCl 414.8; ΔH 748.2 - 717.7 = 30.5 kJ/mol

CC(C)C(=O)C=CC(O)CCl + ammonia, N -> NC(=O)C=CC(O)CCl + propane, CCC; broken C-C in CC(C)C(=O)C=CC(O)CCl 344.3, N-H in ammonia, N 448.6; formed C-N in NC(=O)C=CC(O)CCl 414.6, C-H in propane, CCC 411.8; ΔH 792.9 - 826.4 = -33.5 kJ/mol